# Computed bonds broken and formed (isolated molecules, 298.15 K, bond dissociation enthalpies in kcal/mol, ±0.6 kcal/mol)

COC(=O)c1cccc(NC(=O)CCO)c1 + [H][H] -> CO + COC(=O)c1cccc(NC(C)=O)c1; broken C-C in COC(=O)c1cccc(NC(=O)CCO)c1 85.7, H-H in [H][H] 104.1; formed C-H in CO 96.0, C-H in COC(=O)c1cccc(NC(C)=O)c1 98.3; ΔH 189.8 - 194.3 = -4.5 kcal/mol

COC(=O)c1cccc(NC(=O)CN)c1 + CCl -> Cc1cccc(NC(=O)CN)c1 + COC(=O)Cl; broken C-C in COC(=O)c1cccc(NC(=O)CN)c1 108.0, C-Cl in CCl 83.6; formed C-C in Cc1cccc(NC(=O)CN)c1 103.1, C-Cl in COC(=O)Cl 86.0; ΔH 191.6 - 189.1 = 2.5 kcal/mol